A relaxed molecule: calculated positions (Å); atoms in the order of the SMILES, hydrogens last

CS(=O)(=O)[C@](O)(C#N)CC(F)(F)F:

Double bonds: S2=O3, S2=O4
Triple bond: C7#N8

19
CS(=O)(=O)[C@](O)(C#N)CC(F)(F)F
C -1.369 1.783 1.578
S -1.297 0.935 0.038
O -2.356 -0.035 -0.011
O -1.112 1.868 -1.028
C 0.220 -0.111 0.172
O -0.004 -1.061 1.167
C 1.328 0.749 0.602
N 2.148 1.491 0.938
C 0.433 -0.681 -1.233
C 1.453 -1.796 -1.285
F 0.993 -2.920 -0.731
F 1.751 -2.074 -2.556
F 2.587 -1.472 -0.663
H -0.553 2.497 1.631
H -1.321 1.051 2.379
H -2.332 2.289 1.577
H -0.812 -1.536 0.933
H -0.510 -1.084 -1.603
H 0.755 0.113 -1.903